Effects of one substituent, computed (gas phase, 298.15 K, machine-learned potential, ±0.6 kcal/mol)

Bond dissociation enthalpy

| substituent | molecule | product | bond dissociation enthalpy (kcal/mol) |
| --- | --- | --- | --- |
| trimethylsilyl | 2-trimethylsilylfuran (C[Si](C)(C)c1ccco1) | C[Si](C)(C)c1[c]cco1 + [H] | 119.1 |
| silyl | 2-silylfuran ([SiH3]c1ccco1) | [SiH3]c1[c]cco1 + [H] | 119.4 |
| cyclopropyl | 2-cyclopropylfuran (c1coc(C2CC2)c1) | [c]1ccoc1C1CC1 + [H] | 119.8 |
| aminomethyl | 2-aminomethylfuran (NCc1ccco1) | NCc1[c]cco1 + [H] | 119.9 |
| propynyl | 2-propynylfuran (CC#Cc1ccco1) | CC#Cc1[c]cco1 + [H] | 120.4 |
| 2-furyl | 2-(2-furyl)furan (c1coc(-c2ccco2)c1) | [c]1ccoc1-c1ccco1 + [H] | 120.8 |
| trifluoromethyl | 2-trifluoromethylfuran (FC(F)(F)c1ccco1) | FC(F)(F)c1[c]cco1 + [H] | 121.2 |
| phenoxy | 2-phenoxyfuran (c1ccc(Oc2ccco2)cc1) | [c]1ccoc1Oc1ccccc1 + [H] | 121.3 |

| substituent | molecule | product | bond dissociation enthalpy (kcal/mol) |
| --- | --- | --- | --- |
| hydroxy | CN(C)c1ccc2ccc(O)nc2c1 | CN(C)c1[c]c2nc(O)ccc2cc1 + [H] | 113.9 |
| ethyl | CCc1ccc2ccc(N(C)C)cc2n1 | CCc1ccc2ccc(N(C)C)[c]c2n1 + [H] | 114.0 |
| acetamido | CC(=O)Nc1ccc2ccc(N(C)C)cc2n1 | CC(=O)Nc1ccc2ccc(N(C)C)[c]c2n1 + [H] | 114.0 |
| H | CN(C)c1ccc2cccnc2c1 | CN(C)c1[c]c2ncccc2cc1 + [H] | 114.0 |
| formyl | CN(C)c1ccc2ccc(C=O)nc2c1 | CN(C)c1[c]c2nc(C=O)ccc2cc1 + [H] | 114.2 |
| ethynyl | C#Cc1ccc2ccc(N(C)C)cc2n1 | C#Cc1ccc2ccc(N(C)C)[c]c2n1 + [H] | 114.2 |
| fluoro | CN(C)c1ccc2ccc(F)nc2c1 | CN(C)c1[c]c2nc(F)ccc2cc1 + [H] | 114.3 |
| methylsulfonyl | CN(C)c1ccc2ccc(S(C)(=O)=O)nc2c1 | CN(C)c1[c]c2nc(S(C)(=O)=O)ccc2cc1 + [H] | 114.3 |

Hydrogenation of the C=O bond with [H][H]

| substituent | molecule | product | reaction enthalpy (kcal/mol) |
| --- | --- | --- | --- |
| fluoro | O=CC(F)CO | OCC(F)CO | -21.0 |
| chloro | O=CC(Cl)CO | OCC(Cl)CO | -19.9 |
| dimethylamino | CN(C)C(C=O)CO | CN(C)C(CO)CO | -19.1 |
| carboxymethyl | O=CC(CO)CC(=O)O | O=C(O)CC(CO)CO | -18.6 |
| 4-pyridyl | O=CC(CO)c1ccncc1 | OCC(CO)c1ccncc1 | -17.0 |
| methyl | CC(C=O)CO | CC(CO)CO | -16.9 |
| H | O=CCCO | OCCCO | -16.3 |
| 2-hydroxyethyl | O=CC(CO)CCO | OCCC(CO)CO | -14.8 |